Calculated conformers of C#Cc1nocc1Nc1snnc1[C@H](CCl)CC(C)(C)C (gas phase, atoms numbered as in the SMILES, hydrogens last, ±0.4 kJ/mol):

conformer: shape, energy above the lowest (kJ/mol)
1: C6-C7-N8-C9 -17°; C7-N8-C9-S10 -6°; N12-C13-C14-C15 -101°; C13-C14-C15-Cl16 -72°; C13-C14-C17-C18 -70°, 0.00
2: C6-C7-N8-C9 -117°; C7-N8-C9-S10 10°; N12-C13-C14-C15 82°; C13-C14-C15-Cl16 62°; C13-C14-C17-C18 -83°, 1.01
3: C6-C7-N8-C9 109°; C7-N8-C9-S10 3°; N12-C13-C14-C15 -98°; C13-C14-C15-Cl16 -72°; C13-C14-C17-C18 -74°, 6.09
4: C6-C7-N8-C9 -8°; C7-N8-C9-S10 -120°; N12-C13-C14-C15 59°; C13-C14-C15-Cl16 164°; C13-C14-C17-C18 -82°, 14.79
5: C6-C7-N8-C9 10°; C7-N8-C9-S10 1°; N12-C13-C14-C15 -114°; C13-C14-C15-Cl16 58°; C13-C14-C17-C18 -118°, 15.31